Enthalpies of isomers, calculated (gas phase, 298.15 K, ±0.9 kJ/mol):

C5H10N2O2:

isomer: relative enthalpy (kJ/mol)
NC/C=C\OCC(N)=O: 0.0
NC/C=C/OCC(N)=O: 7.3

C10H15NO:

C=C/C=C(\C(=O)CC=C)N(C)C: 0.0
C=C/C=C(/C(=O)CC=C)N(C)C: 6.5

C9H14O:

C1CC([C@@H]2O[C@H]2C2CC2)C1: 0.0
C1CC([C@@H]2O[C@@H]2C2CC2)C1: 8.6

C10H10O:

C#C[C@@H]1CCC(=O)[C@@H](C#C)C1: 0.0
C#C[C@@H]1CCC(=O)[C@H](C#C)C1: 3.2